Conformers, computed (isolated molecules, atoms numbered as in the SMILES, hydrogens last, ±0.004 eV):

**C[Si](C)(C)O/N=C/c1conn1**

conformer,shape,energy above the lowest (eV)
1,C1-Si2-O5-N6 -180°; Si2-O5-N6-C7 180°; N6-C7-C8-C9 0°,0.000
2,C1-Si2-O5-N6 61°; Si2-O5-N6-C7 180°; N6-C7-C8-C9 180°,0.074

**C[Si](C)(C)O/N=C\c1conn1**

conformer,shape,energy above the lowest (eV)
1,C1-Si2-O5-N6 -180°; Si2-O5-N6-C7 -180°; N6-C7-C8-C9 0°,0.000
2,C1-Si2-O5-N6 -180°; Si2-O5-N6-C7 180°; N6-C7-C8-C9 180°,0.268

**C[Si](C)(C)O/N=C\c1ncc(SCC(=O)O)cc1CCO**

conformer,shape,energy above the lowest (eV)
1,C1-Si2-O5-N6 59°; Si2-O5-N6-C7 -178°; N6-C7-C8-N9 130°; C10-C11-S12-C13 94°; C11-S12-C13-C14 45°; hydrogen bond O16-H···O21 1.84 Å,0.000
2,C1-Si2-O5-N6 180°; Si2-O5-N6-C7 -177°; N6-C7-C8-N9 124°; C10-C11-S12-C13 122°; C11-S12-C13-C14 -55°; hydrogen bond O21-H···O15 2.00 Å,0.014
3,C1-Si2-O5-N6 178°; Si2-O5-N6-C7 -175°; N6-C7-C8-N9 121°; C10-C11-S12-C13 149°; C11-S12-C13-C14 -53°,0.168
4,C1-Si2-O5-N6 179°; Si2-O5-N6-C7 179°; N6-C7-C8-N9 119°; C10-C11-S12-C13 31°; C11-S12-C13-C14 59°,0.246

**C[Si](C)(C)O/N=C\c1nncc([N+](=O)[O-])c1C(=O)[C@@H]1CCOCN1**

conformer,shape,energy above the lowest (eV)
1,C1-Si2-O5-N6 -57°; Si2-O5-N6-C7 -177°; N6-C7-C8-N9 141°; C11-C12-N13-O14 122°; C12-C16-C17-O18 -45°; C17 on C19 equatorial,0.000
2,C1-Si2-O5-N6 56°; Si2-O5-N6-C7 -170°; N6-C7-C8-N9 148°; C11-C12-N13-O14 134°; C12-C16-C17-O18 -61°; C17 on C19 equatorial,0.073
3,C1-Si2-O5-N6 57°; Si2-O5-N6-C7 -171°; N6-C7-C8-N9 96°; C11-C12-N13-O14 -8°; C12-C16-C17-O18 101°; C17 on C19 equatorial; hydrogen bond N24-H···O15 2.20 Å,0.081

**C[Si](C)(C)ON[C@@H]1CCCSC1**

conformer,shape,energy above the lowest (eV)
1,C1-Si2-O5-N6 -178°; Si2-O5-N6-C7 122°; O5-N6-C7-C8 179°; N6 on C7 equatorial,0.000
2,C1-Si2-O5-N6 -59°; Si2-O5-N6-C7 139°; O5-N6-C7-C8 -69°; N6 on C7 equatorial,0.031
3,C1-Si2-O5-N6 61°; Si2-O5-N6-C7 138°; O5-N6-C7-C8 55°; N6 on C7 equatorial,0.044
4,C1-Si2-O5-N6 63°; Si2-O5-N6-C7 125°; O5-N6-C7-C8 -179°,0.154

**C[Si](C)(C)ONc1ccncn1**

conformer,shape,energy above the lowest (eV)
1,C1-Si2-O5-N6 61°; Si2-O5-N6-C7 -123°; O5-N6-C7-C8 25°,0.000
2,C1-Si2-O5-N6 -177°; Si2-O5-N6-C7 113°; O5-N6-C7-C8 157°,0.139
3,C1-Si2-O5-N6 179°; Si2-O5-N6-C7 91°; O5-N6-C7-C8 24°,0.157